**Enthalpies of isomers, computed (gas phase, 298.15 K)**

C15H12FNO (±0.03 eV):

isomer	enthalpy above the lowest of these (eV)
O=C(Cc1ccccc1)/N=C/c1ccc(F)cc1	0.034
N#Cc1ccc(COCc2ccc(F)cc2)cc1	0.534
O=C(/C=C/c1ccc(F)cc1)Cc1ccncc1	0.463
N#Cc1ccc(C[C@@H](F)Oc2ccccc2)cc1	0.042
N#C[C@@H](COc1ccccc1)c1ccc(F)cc1	0.516
N#Cc1ccc([C@@H](O)Cc2ccc(F)cc2)cc1	0.000

C10H11BrN2 (±0.02 eV):

isomer	enthalpy above the lowest of these (eV)
N#Cc1ccc([C@@H](Br)CCN)cc1	0.256
N#Cc1ccc(CC[C@@H](N)Br)cc1	0.000
N#CC[C@@H](Br)Cc1ccc(N)cc1	0.024

C11H9NO (±0.02 eV):

isomer	enthalpy above the lowest of these (eV)
C=Cc1c[nH]c2cc(C=O)ccc12	0.000
C#Cc1c[nH]c2cc(CO)ccc12	1.172

C2H5FO3 (±0.013 eV):

isomer	enthalpy above the lowest of these (eV)
OC(O)(O)CF	0.179
OCC(O)(O)F	0.000

C9H11NO (±0.009 eV):

isomer	enthalpy above the lowest of these (eV)
C=C(C)[C@@H]1C(=O)N[C@@H]1C#CC	0.014
C=C(C)[C@@H]1C(=O)N[C@H]1C#CC	0.000

C12H15N (±0.01 eV):

isomer	enthalpy above the lowest of these (eV)
Cc1ccc(/C=C\[C@@H]2C[C@@H]2N)cc1	0.104
Cc1ccc(/C=C/[C@@H]2C[C@@H]2N)cc1	0.015
Cc1ccc(/C=C/[C@@H]2C[C@H]2N)cc1	0.000
Cc1ccc(/C=C\[C@@H]2C[C@H]2N)cc1	0.087

C15H23BN2O3S (±0.014 eV):

isomer	enthalpy above the lowest of these (eV)
OB(O)[C@@H]1C[C@@H](CCCc2cncnc2)C[C@@H]2OCSC[C@H]21	0.109
OB(O)[C@@H]1C[C@@H](CCCc2cncnc2)C[C@H]2OCSC[C@H]21	0.242
OB(O)[C@@H]1C[C@@H](CCCc2cncnc2)C[C@@H]2OCSC[C@@H]21	0.000
OB(O)[C@@H]1C[C@@H](CCCc2cncnc2)C[C@H]2OCSC[C@@H]21	0.376

C8H10N2O2 (±0.02 eV):

isomer	enthalpy above the lowest of these (eV)
COCc1ncccc1C(N)=O	0.328
COc1ncccc1NC(C)=O	0.000